Vibrations of CC(C)n1cnc(NS(=O)(=O)C2NCCCN2)n1, C9H18N6O2S (calculated, isolated molecules, harmonic)

Vibrational wavenumbers, cm⁻¹: 12, 35, 46, 72, 88, 110, 122, 141, 170, 214, 219, 236, 255, 265, 293, 314, 340, 356, 369, 381, 419, 448, 466, 493, 497, 525, 577, 659, 664, 678, 691, 749, 787, 792, 823, 858, 860, 906, 911, 923, 930, 940, 958, 966, 1038, 1042, 1054, 1082, 1099, 1143, 1157, 1165, 1187, 1196, 1201, 1226, 1228, 1256, 1308, 1309, 1324, 1340, 1354, 1360, 1372, 1386, 1397, 1405, 1409, 1422, 1426, 1432, 1477, 1483, 1489, 1494, 1498, 1504, 1504, 1506, 1518, 1523, 1527, 1596, 3001, 3038, 3049, 3051, 3065, 3069, 3092, 3093, 3096, 3121, 3130, 3134, 3138, 3142, 3264, 3539, 3541, 3630
Zero-point energy: 791 kJ/mol
Entropy at 298.15 K (vibrations below 60 cm^-1 counted as 60): 564.3 J/(mol K)
Rotational constants (GHz): 1.014, 0.183, 0.177